Deprotonation enthalpies (computed, isolated molecules, 298.15 K, ±2 kJ/mol)

NC(=S)Cc1ccc(C(F)(F)F)cc1:

| ion formed | atom | deprotonation enthalpy (kJ/mol) |
| --- | --- | --- |
| [NH-]C(=S)Cc1ccc(C(F)(F)F)cc1 | N | 1408.4 |

NC(=S)Cc1ccc(N)cc1:

| ion formed | atom | deprotonation enthalpy (kJ/mol) |
| --- | --- | --- |
| [NH-]C(=S)Cc1ccc(N)cc1 | N | 1442.5 |
| [NH-]c1ccc(CC(N)=S)cc1 | N | 1490.1 |

NC(=S)Cc1ccc([N+](=O)[O-])cc1:

| ion formed | atom | deprotonation enthalpy (kJ/mol) |
| --- | --- | --- |
| [NH-]C(=S)Cc1ccc([N+](=O)[O-])cc1 | N | 1395.2 |